## Conformers, calculated (isolated molecules, atoms numbered as in the SMILES, hydrogens last, from a machine-learned potential, ±0.4 kJ/mol)

### CC(C)CNS(=O)(=O)CC(N)=O

{"conformer": "1", "shape": "C1-C2-C4-N5 -64°; C2-C4-N5-S6 159°; C4-N5-S6-O7 -52°; N5-S6-C9-C10 52°; S6-C9-C10-N11 65°; hydrogen bond N11-H···O8 2.21 Å", "delta_e_kj_per_mol": 0.0}
{"conformer": "2", "shape": "C1-C2-C4-N5 63°; C2-C4-N5-S6 -156°; C4-N5-S6-O7 49°; N5-S6-C9-C10 -61°; S6-C9-C10-N11 -103°", "delta_e_kj_per_mol": 0.4}
{"conformer": "3", "shape": "C1-C2-C4-N5 -177°; C2-C4-N5-S6 162°; C4-N5-S6-O7 178°; N5-S6-C9-C10 61°; S6-C9-C10-N11 102°", "delta_e_kj_per_mol": 0.7}
{"conformer": "4", "shape": "C1-C2-C4-N5 63°; C2-C4-N5-S6 -145°; C4-N5-S6-O7 42°; N5-S6-C9-C10 59°; S6-C9-C10-N11 65°; hydrogen bond N11-H···O7 2.19 Å", "delta_e_kj_per_mol": 1.3}
{"conformer": "5", "shape": "C1-C2-C4-N5 176°; C2-C4-N5-S6 167°; C4-N5-S6-O7 162°; N5-S6-C9-C10 -53°; S6-C9-C10-N11 -56°; hydrogen bond N11-H···O7 2.12 Å", "delta_e_kj_per_mol": 1.6}

### CN[C@@H](C)CSc1c(CO)ccc2nnsc12

{"conformer": "1", "shape": "C1-N2-C3-C4 -68°; N2-C3-C5-S6 53°; C3-C5-S6-C7 56°; C5-S6-C7-C8 -118°; C7-C8-C9-O10 88°; hydrogen bond O10-H···N2 1.87 Å", "delta_e_kj_per_mol": 0.0}
{"conformer": "2", "shape": "C1-N2-C3-C4 70°; N2-C3-C5-S6 61°; C3-C5-S6-C7 71°; C5-S6-C7-C8 85°; C7-C8-C9-O10 -180°", "delta_e_kj_per_mol": 13.9}
{"conformer": "3", "shape": "C1-N2-C3-C4 167°; N2-C3-C5-S6 163°; C3-C5-S6-C7 -69°; C5-S6-C7-C8 109°; C7-C8-C9-O10 64°", "delta_e_kj_per_mol": 17.6}
{"conformer": "4", "shape": "C1-N2-C3-C4 64°; N2-C3-C5-S6 171°; C3-C5-S6-C7 -70°; C5-S6-C7-C8 -84°; C7-C8-C9-O10 -68°", "delta_e_kj_per_mol": 18.9}
{"conformer": "5", "shape": "C1-N2-C3-C4 70°; N2-C3-C5-S6 65°; C3-C5-S6-C7 -155°; C5-S6-C7-C8 86°; C7-C8-C9-O10 179°", "delta_e_kj_per_mol": 21.2}

### C=Cc1cccc(NCOC)c1

{"conformer": "1", "shape": "C1-C2-C3-C4 180°; C6-C7-N8-C9 156°; C7-N8-C9-O10 83°; N8-C9-O10-C11 65°", "delta_e_kj_per_mol": 0.0}
{"conformer": "2", "shape": "C1-C2-C3-C4 168°; C6-C7-N8-C9 -176°; C7-N8-C9-O10 61°; N8-C9-O10-C11 62°", "delta_e_kj_per_mol": 0.2}
{"conformer": "3", "shape": "C1-C2-C3-C4 0°; C6-C7-N8-C9 -157°; C7-N8-C9-O10 -82°; N8-C9-O10-C11 -64°", "delta_e_kj_per_mol": 1.0}
{"conformer": "4", "shape": "C1-C2-C3-C4 7°; C6-C7-N8-C9 22°; C7-N8-C9-O10 -83°; N8-C9-O10-C11 -64°", "delta_e_kj_per_mol": 1.2}
{"conformer": "5", "shape": "C1-C2-C3-C4 -173°; C6-C7-N8-C9 25°; C7-N8-C9-O10 -83°; N8-C9-O10-C11 -63°", "delta_e_kj_per_mol": 1.2}

### C=C(C)CC(=O)Cc1ccc(C#N)cc1

{"conformer": "1", "shape": "C1-C2-C4-C5 114°; C2-C4-C5-O6 122°; C4-C5-C7-C8 100°; C5-C7-C8-C9 -117°", "delta_e_kj_per_mol": 0.0}
{"conformer": "2", "shape": "C1-C2-C4-C5 118°; C2-C4-C5-O6 124°; C4-C5-C7-C8 -66°; C5-C7-C8-C9 115°", "delta_e_kj_per_mol": 1.4}
{"conformer": "3", "shape": "C1-C2-C4-C5 118°; C2-C4-C5-O6 120°; C4-C5-C7-C8 -72°; C5-C7-C8-C9 112°", "delta_e_kj_per_mol": 1.5}
{"conformer": "4", "shape": "C1-C2-C4-C5 108°; C2-C4-C5-O6 70°; C4-C5-C7-C8 57°; C5-C7-C8-C9 -107°", "delta_e_kj_per_mol": 4.0}